Computed heats of reaction (gas phase, 298.15 K, ±0.02 eV):

reaction	heat of reaction (eV)
CCC#CCC + chlorine, ClCl = CCC#CCCCl + hydrogen chloride, Cl	-1.237